## Electron affinities of radicals (computed, isolated molecules, 298.15 K, from a machine-learned potential, ±2 kJ/mol)

{"radical": "[NH]CN=CCBr", "anion": "[NH-]CN=CCBr", "electron_affinity_kj_per_mol": 122.2}
{"radical": "[CH2]S(=O)c1ccc(N)o1", "anion": "[CH2-]S(=O)c1ccc(N)o1", "electron_affinity_kj_per_mol": 182.8}
{"radical": "CS(=O)c1ccc([NH])o1", "anion": "CS(=O)c1ccc([NH-])o1", "electron_affinity_kj_per_mol": 197.4}
{"radical": "[C]#CCC=CC(C)(C)C", "anion": "[C-]#CCC=CC(C)(C)C", "electron_affinity_kj_per_mol": 285.9}
{"radical": "C=C(C=CF)B([O])O", "anion": "C=C(C=CF)B([O-])O", "electron_affinity_kj_per_mol": 334.0}